# Calculated conformers (gas phase, atoms numbered as in the SMILES, hydrogens last, machine-learned potential, ±0.4 kJ/mol)

## CC(=O)[C@H]1CCC[C@H]2CCC[C@H]21

{"conformer": "1", "shape": "C1-C2-C4-C5 171°; C2 on C4 equatorial; C9 on C8 equatorial; C11 on C12 axial", "energy_above_the_lowest_kj_per_mol": 0.0}
{"conformer": "2", "shape": "C1-C2-C4-C5 43°; C2 on C4 equatorial; C9 on C8 equatorial; C11 on C12 axial", "energy_above_the_lowest_kj_per_mol": 3.9}
{"conformer": "3", "shape": "C1-C2-C4-C5 -24°; C2 on C4 equatorial; C9 on C8 equatorial; C11 on C12 axial", "energy_above_the_lowest_kj_per_mol": 5.1}
{"conformer": "4", "shape": "C1-C2-C4-C5 169°", "energy_above_the_lowest_kj_per_mol": 16.2}

## CC(=O)[C@H]1CCC[C@H]2CCC[C@@H]21

{"conformer": "1", "shape": "C1-C2-C4-C5 91°; C2 on C4 equatorial; C9 on C8 equatorial; C11 on C12 equatorial", "energy_above_the_lowest_kj_per_mol": 0.0}
{"conformer": "2", "shape": "C1-C2-C4-C5 136°; C2 on C4 equatorial; C9 on C8 equatorial; C11 on C12 equatorial", "energy_above_the_lowest_kj_per_mol": 0.3}
{"conformer": "3", "shape": "C1-C2-C4-C5 -73°; C2 on C4 equatorial; C9 on C8 equatorial; C11 on C12 equatorial", "energy_above_the_lowest_kj_per_mol": 2.9}
{"conformer": "4", "shape": "C1-C2-C4-C5 -49°; C2 on C4 equatorial; C9 on C8 equatorial; C11 on C12 equatorial", "energy_above_the_lowest_kj_per_mol": 3.1}
{"conformer": "5", "shape": "C1-C2-C4-C5 64°", "energy_above_the_lowest_kj_per_mol": 25.6}

## CC(=O)[C@H]1CCC[C@@H]2CCC[C@H]21

{"conformer": "1", "shape": "C1-C2-C4-C5 88°; C2 on C4 axial; C9 on C8 equatorial; C11 on C12 equatorial", "energy_above_the_lowest_kj_per_mol": 0.0}
{"conformer": "2", "shape": "C1-C2-C4-C5 133°; C2 on C4 axial; C9 on C8 equatorial; C11 on C12 equatorial", "energy_above_the_lowest_kj_per_mol": 0.1}
{"conformer": "3", "shape": "C1-C2-C4-C5 -33°; C2 on C4 axial; C9 on C8 equatorial; C11 on C12 equatorial", "energy_above_the_lowest_kj_per_mol": 11.1}
{"conformer": "4", "shape": "C1-C2-C4-C5 141°", "energy_above_the_lowest_kj_per_mol": 18.4}
{"conformer": "5", "shape": "C1-C2-C4-C5 141°", "energy_above_the_lowest_kj_per_mol": 18.6}

## CC(=O)[C@H]1CCC[C@@H]2CCC[C@@H]21

{"conformer": "1", "shape": "C1-C2-C4-C5 90°; C2 on C4 equatorial; C9 on C8 axial; C11 on C12 equatorial", "energy_above_the_lowest_kj_per_mol": 0.0}
{"conformer": "2", "shape": "C1-C2-C4-C5 -45°; C2 on C4 equatorial; C9 on C8 axial; C11 on C12 equatorial", "energy_above_the_lowest_kj_per_mol": 1.9}
{"conformer": "3", "shape": "C1-C2-C4-C5 -77°; C2 on C4 equatorial; C9 on C8 axial; C11 on C12 equatorial", "energy_above_the_lowest_kj_per_mol": 2.1}
{"conformer": "4", "shape": "C1-C2-C4-C5 92°", "energy_above_the_lowest_kj_per_mol": 10.5}
{"conformer": "5", "shape": "C1-C2-C4-C5 130°", "energy_above_the_lowest_kj_per_mol": 11.9}

## N#CCc1ccc(Oc2ccccc2)cc1

{"conformer": "1", "shape": "C2-C3-C4-C5 3°; C6-C7-O8-C9 -25°; C7-O8-C9-C10 -57°", "energy_above_the_lowest_kj_per_mol": 0.0}
{"conformer": "2", "shape": "C2-C3-C4-C5 10°; C6-C7-O8-C9 -17°; C7-O8-C9-C10 -64°", "energy_above_the_lowest_kj_per_mol": 0.1}
{"conformer": "3", "shape": "C2-C3-C4-C5 -163°; C6-C7-O8-C9 26°; C7-O8-C9-C10 -126°", "energy_above_the_lowest_kj_per_mol": 0.5}
{"conformer": "4", "shape": "C2-C3-C4-C5 126°; C6-C7-O8-C9 -13°; C7-O8-C9-C10 106°", "energy_above_the_lowest_kj_per_mol": 1.5}
{"conformer": "5", "shape": "C2-C3-C4-C5 76°; C6-C7-O8-C9 172°; C7-O8-C9-C10 106°", "energy_above_the_lowest_kj_per_mol": 2.3}

## C[P@](CF)c1cnnnc1O[C@@H](S)CO

{"conformer": "1", "shape": "C1-P2-C3-F4 -48°; C1-P2-C5-C6 114°; N9-C10-O11-C12 5°; C10-O11-C12-S13 73°; O11-C12-S13-H23 -91°", "energy_above_the_lowest_kj_per_mol": 0.0}
{"conformer": "2", "shape": "C1-P2-C3-F4 -50°; C1-P2-C5-C6 -15°; N9-C10-O11-C12 4°; C10-O11-C12-S13 150°; O11-C12-S13-H23 65°", "energy_above_the_lowest_kj_per_mol": 3.5}
{"conformer": "3", "shape": "C1-P2-C3-F4 -52°; C1-P2-C5-C6 -18°; N9-C10-O11-C12 5°; C10-O11-C12-S13 151°; O11-C12-S13-H23 -96°", "energy_above_the_lowest_kj_per_mol": 6.9}
{"conformer": "4", "shape": "C1-P2-C3-F4 -62°; C1-P2-C5-C6 -30°; N9-C10-O11-C12 21°; C10-O11-C12-S13 149°; O11-C12-S13-H23 -67°; hydrogen bond O15-H···N9 1.97 Å", "energy_above_the_lowest_kj_per_mol": 8.3}
{"conformer": "5", "shape": "C1-P2-C3-F4 80°; C1-P2-C5-C6 -129°; N9-C10-O11-C12 -20°; C10-O11-C12-S13 -64°; O11-C12-S13-H23 105°; hydrogen bond O15-H···N9 1.91 Å", "energy_above_the_lowest_kj_per_mol": 9.7}